Geometry (calculated, gas phase, Å, at the energy minimum):

20
C5H11NO3
H 2.63 0.46 0.50
H 0.34 -1.89 2.93
H -0.92 -0.67 2.65
C -0.30 -1.43 2.18
H 2.52 -0.92 -0.60
H -0.93 -2.20 1.73
H 2.61 0.79 -2.27
C 2.30 0.15 -0.49
H -0.34 1.99 -1.24
H -1.45 0.19 -2.08
O 3.02 0.92 -1.42
C 0.09 -0.16 0.18
H -1.77 0.57 0.93
O 0.59 -0.86 1.22
O -1.30 2.08 -1.23
C -1.79 0.76 -1.21
H -1.89 -0.96 0.08
N 0.88 0.36 -0.67
C -1.40 0.02 0.06
H -2.88 0.83 -1.25

Structure: CO/C(CCO)=N\CO

23
C6H10F3NO3
O -0.44 1.27 -1.54
H -2.48 1.63 -1.42
F -1.30 -2.68 2.53
C -0.36 -2.33 1.65
H -2.03 0.02 -1.99
O 2.27 0.48 -2.03
F 0.67 -3.16 1.79
C 2.15 0.14 -0.67
F -0.88 -2.51 0.44
H 3.15 0.20 -0.25
H 1.37 0.94 1.17
C -0.21 0.88 -0.26
H -1.76 1.44 -3.04
O 0.09 -1.08 1.85
C -0.90 -0.03 1.76
C 1.23 1.09 0.10
H 1.38 0.64 -2.37
H -1.82 -0.38 2.21
N -1.17 0.39 0.42
C -1.77 1.07 -2.02
H 1.79 -0.89 -0.55
H 1.50 2.12 -0.15
H -0.48 0.77 2.37

Structure: CO/C(CCO)=N/COC(F)(F)F

27
C7H16NO2P
H -3.31 0.10 1.46
C 1.70 -0.71 1.60
H -3.34 1.63 0.56
H -2.16 2.06 -1.70
C -0.53 0.94 0.48
H 2.75 1.47 -1.64
H 1.13 -0.19 2.37
H 1.47 -2.69 2.39
H 1.64 -2.64 0.64
C -3.31 0.55 0.47
C 1.64 0.03 0.29
C 2.84 0.39 -1.70
C -1.94 1.02 -1.95
O -0.23 -2.22 1.43
P -1.82 -0.02 -0.44
H -4.20 0.21 -0.06
H 2.74 -0.74 1.91
C 1.18 -2.14 1.49
H -0.79 2.00 0.46
N 0.73 0.76 -0.21
O 2.78 -0.20 -0.41
H -0.99 0.97 -2.48
H -2.72 0.63 -2.60
H 2.03 0.02 -2.33
H 3.80 0.10 -2.10
H -0.54 0.60 1.52
H -0.54 -1.92 0.57

Structure: CO/C(CCO)=N/CP(C)C

20
C5H11NO2S
C -1.27 0.64 -0.20
C 1.13 1.25 1.39
H -2.20 -1.12 -1.02
N 1.21 0.54 0.14
H 1.49 -0.75 2.60
H -3.11 -0.35 0.29
O -1.51 -1.57 0.81
O 0.22 -0.31 -1.71
C 0.15 0.32 -0.53
C 1.52 -0.74 -2.12
H 1.37 -1.23 -3.08
H 0.43 2.08 1.38
H -1.32 1.23 0.72
S 0.59 0.21 2.80
H -1.70 1.25 -1.01
C -2.11 -0.63 -0.05
H 2.19 0.10 -2.21
H 1.93 -1.44 -1.39
H -1.13 -1.10 1.57
H 2.11 1.63 1.63

Structure: CO/C(CCO)=N/CS

29
C11H15NO2
H 4.40 1.14 0.14
C 1.18 1.20 0.47
C -0.58 1.49 -1.06
H -0.62 -3.08 -2.01
N 0.84 1.43 -0.73
H 2.38 -0.39 2.20
C -2.52 -0.05 -0.59
C 0.33 0.95 1.68
H 3.23 0.55 -1.07
H -0.30 -0.68 2.92
C -3.13 -1.30 -0.61
C 3.41 1.28 -0.29
H 0.66 1.61 2.48
O 1.70 -0.77 2.77
H 3.31 2.27 -0.72
H -3.06 0.80 -0.18
H 0.46 -0.86 -1.97
O 2.50 1.11 0.79
C 0.45 -0.50 2.16
H -2.91 -3.37 -1.13
C -1.15 -2.23 -1.61
C -1.23 0.13 -1.08
H -4.13 -1.42 -0.22
H -1.13 2.14 -0.37
H -0.66 1.94 -2.05
H 0.26 -1.18 1.32
C -0.55 -0.98 -1.59
H -0.71 1.16 1.45
C -2.44 -2.40 -1.12

Structure: CO/C(CCO)=N/Cc1ccccc1

32
C11H16BNO3
C -0.41 -1.39 -1.44
N 1.61 -0.59 -0.37
H 0.47 -1.32 2.21
H 0.70 1.12 1.03
H 0.15 -2.59 0.25
H -3.07 -0.70 -0.10
H 3.17 0.49 -1.35
C -2.18 0.70 2.85
O 1.26 1.90 1.01
C 0.81 -0.52 -1.36
H -0.26 -2.13 -2.22
O 1.07 0.34 -2.39
C -0.74 -2.08 -0.11
C 2.76 0.30 -0.36
C -2.47 -0.48 0.77
C -2.94 0.42 1.72
C -0.49 -0.84 2.08
H -0.36 0.27 3.91
B 2.42 1.68 0.34
C 0.16 0.42 -3.48
C -1.24 -1.12 0.93
O 3.34 2.68 0.27
H -0.79 0.86 -3.17
H 3.05 3.46 0.75
H -2.54 1.40 3.59
H -3.90 0.90 1.58
H -0.01 -0.55 -3.93
H 3.55 -0.19 0.23
H -1.51 -2.83 -0.31
H -1.27 -0.79 -1.75
C -0.96 0.06 3.03
H 0.64 1.08 -4.20

Structure: CO/C(CCc1ccccc1)=N\CB(O)O